## Reaction enthalpies from bond strengths, computed (gas phase, 298.15 K, bond dissociation enthalpies in kJ/mol, machine-learned potential, ±2 kJ/mol)

CC(=O)OC1CC(N)CCC1=O + CCl → CC1CC(N)CCC1=O + CC(=O)OCl: ΔH 149.8 kJ/mol
  broken: C-O in CC(=O)OC1CC(N)CCC1=O 337.9, C-Cl in CCl 349.7
  formed: C-C in CC1CC(N)CCC1=O 341.1, O-Cl in CC(=O)OCl 196.7